Geometry and vibrations, computed (gas phase, Å, at the energy minimum)

O=N[C@@H](CBr)[C@@H]1CO1, C4H6BrNO2

14
C4H6BrNO2
O 1.0091 2.6573 -0.2956
N 1.3310 1.4981 -0.2507
C 0.1612 0.5575 -0.3245
C 0.3482 -0.1993 -1.6255
Br -1.0767 -1.4840 -1.9052
C 0.2464 -0.3246 0.8859
C -0.9656 -0.7685 1.5661
O -0.1653 0.2859 2.1063
H -0.7598 1.1410 -0.3188
H 1.2791 -0.7581 -1.6303
H 0.3199 0.4737 -2.4759
H 1.1463 -0.9254 0.9650
H -0.9475 -1.6920 2.1284
H -1.9263 -0.4615 1.1747

Vibrational wavenumbers, cm⁻¹: 46, 69, 80, 141, 224, 266, 290, 422, 488, 577, 686, 805, 878, 895, 923, 983, 1069, 1096, 1112, 1161, 1171, 1219, 1246, 1286, 1302, 1331, 1456, 1488, 1535, 1595, 3085, 3103, 3123, 3141, 3171, 3221
Zero-point energy: 2.770 eV
Entropy at 298.15 K (vibrations below 60 cm^-1 counted as 60): 399.5 J/(mol K)
Rotational constants (GHz): 2.050, 0.845, 0.630

O=N[C@@H](CBr)c1ccc(C(F)(F)F)cc1, C9H7BrF3NO

22
C9H7BrF3NO
O -3.4438 1.6627 -0.0000
N -2.4828 1.5458 -0.7111
C -2.0241 0.1169 -0.8604
C -1.9060 -0.1700 -2.3428
Br -3.6482 -0.1328 -3.1978
C -0.6886 0.0148 -0.1740
C 0.3665 0.8555 -0.5347
C 1.5913 0.7565 0.1095
C 1.7677 -0.1869 1.1163
C 3.0804 -0.2591 1.8394
F 3.2974 -1.4697 2.3619
F 3.1326 0.6187 2.8509
F 4.1084 0.0193 1.0310
C 0.7235 -1.0246 1.4876
C -0.5027 -0.9178 0.8439
H -2.7597 -0.5331 -0.3865
H -1.3001 0.5786 -2.8437
H -1.4947 -1.1590 -2.5136
H 0.2289 1.5960 -1.3099
H 2.4075 1.4064 -0.1700
H 0.8665 -1.7543 2.2705
H -1.3199 -1.5640 1.1336

Vibrational wavenumbers, cm⁻¹: 8, 30, 49, 59, 69, 112, 148, 161, 212, 259, 277, 380, 394, 408, 421, 451, 512, 542, 586, 609, 634, 644, 699, 759, 782, 796, 849, 857, 871, 972, 985, 994, 1037, 1065, 1092, 1127, 1183, 1189, 1208, 1210, 1219, 1245, 1292, 1332, 1340, 1358, 1365, 1450, 1469, 1556, 1603, 1629, 1668, 3082, 3106, 3176, 3190, 3197, 3214, 3216
Zero-point energy: 4.051 eV
Entropy at 298.15 K (vibrations below 60 cm^-1 counted as 60): 511.4 J/(mol K)
Rotational constants (GHz): 1.355, 0.147, 0.143

O=N[C@@H](CBr)c1ccc(Cl)cc1, C8H7BrClNO

19
C8H7BrClNO
O -1.7779 1.5875 2.3201
N -1.3936 1.6911 1.1862
C -1.4750 0.4000 0.4110
C -2.1605 0.6983 -0.9053
Br -4.0093 1.2231 -0.6318
C -0.0608 -0.0682 0.1944
C 0.3398 -1.3155 0.6687
C 1.6385 -1.7682 0.4710
C 2.5419 -0.9554 -0.1993
Cl 4.1609 -1.5087 -0.4490
C 2.1695 0.2979 -0.6679
C 0.8674 0.7368 -0.4685
H -2.0396 -0.3211 1.0023
H -2.1748 -0.1802 -1.5407
H -1.6813 1.5242 -1.4207
H -0.3674 -1.9404 1.1966
H 1.9501 -2.7363 0.8330
H 2.8911 0.9172 -1.1787
H 0.5809 1.7178 -0.8213

Vibrational wavenumbers, cm⁻¹: 32, 53, 61, 72, 136, 171, 184, 263, 312, 355, 414, 422, 456, 519, 550, 640, 653, 719, 742, 793, 838, 842, 862, 962, 982, 984, 1035, 1068, 1121, 1122, 1190, 1201, 1217, 1245, 1285, 1316, 1330, 1358, 1440, 1468, 1530, 1600, 1620, 1645, 3081, 3109, 3179, 3190, 3194, 3216, 3218
Zero-point energy: 3.657 eV
Entropy at 298.15 K (vibrations below 60 cm^-1 counted as 60): 464.5 J/(mol K)
Rotational constants (GHz): 1.770, 0.205, 0.197

O=N[C@@H](CC(=O)O)C(F)F, C4H5F2NO3

15
C4H5F2NO3
O -1.7436 -1.1820 -0.7507
N -0.8777 -0.7988 -1.4909
C 0.1923 0.0006 -0.8042
C 0.1128 -0.0147 0.7024
C -1.0334 0.8260 1.1939
O -1.5667 1.7028 0.5661
O -1.3763 0.5078 2.4522
C 1.5055 -0.5133 -1.3480
F 2.5102 0.3142 -0.9699
F 1.7738 -1.7374 -0.8259
H 0.0465 1.0111 -1.1953
H 1.0307 0.4053 1.1164
H 0.0133 -1.0268 1.0867
H -2.0959 1.1023 2.6999
H 1.5085 -0.5973 -2.4327

Vibrational wavenumbers, cm⁻¹: 48, 61, 78, 118, 152, 203, 263, 306, 400, 437, 521, 550, 618, 647, 690, 736, 838, 918, 939, 989, 1091, 1143, 1171, 1187, 1214, 1278, 1298, 1362, 1400, 1418, 1446, 1458, 1610, 1818, 3066, 3075, 3121, 3140, 3769
Zero-point energy: 2.763 eV
Entropy at 298.15 K (vibrations below 60 cm^-1 counted as 60): 417.8 J/(mol K)
Rotational constants (GHz): 2.056, 0.868, 0.751

O=NC(CC(=O)O)CC(=O)O, C5H7NO5

18
C5H7NO5
O 0.7735 0.2660 2.8175
N -0.1509 0.1330 2.0589
C 0.2763 0.1160 0.6164
C 0.6832 -1.3211 0.3310
C 1.2582 -1.5029 -1.0470
O 1.4484 -0.6329 -1.8551
O 1.5577 -2.7944 -1.2772
C -0.9015 0.5744 -0.2152
C -1.2656 2.0006 0.0891
O -0.6439 2.7384 0.8066
O -2.3885 2.3728 -0.5526
H 1.1296 0.7836 0.5119
H 1.4440 -1.6386 1.0460
H -0.1601 -2.0043 0.4483
H 1.9338 -2.8353 -2.1657
H -0.6689 0.5032 -1.2769
H -1.7753 -0.0515 -0.0275
H -2.5502 3.2929 -0.3085

Vibrational wavenumbers, cm⁻¹: 40, 44, 58, 72, 86, 159, 176, 278, 296, 354, 400, 515, 521, 526, 601, 650, 655, 660, 664, 844, 875, 894, 936, 1031, 1076, 1130, 1159, 1171, 1212, 1245, 1291, 1307, 1330, 1375, 1426, 1437, 1460, 1469, 1601, 1816, 1820, 3056, 3066, 3099, 3111, 3123, 3769, 3771
Zero-point energy: 3.574 eV
Entropy at 298.15 K (vibrations below 60 cm^-1 counted as 60): 451.8 J/(mol K)
Rotational constants (GHz): 1.577, 0.674, 0.518

O=N[C@@H](CC(=O)O)CC1CCC1, C8H13NO3

25
C8H13NO3
O 0.5311 -1.1764 2.8017
N 0.6397 -0.0245 2.4562
C -0.2738 0.3519 1.3429
C -0.9309 1.6603 1.7476
C -2.0558 2.0392 0.8244
O -2.5127 1.3552 -0.0530
O -2.5254 3.2695 1.1086
C 0.5935 0.4950 0.0938
C 1.0705 -0.8342 -0.4479
C 0.0179 -1.8135 -1.0183
C 1.0311 -2.1810 -2.1248
C 1.7629 -0.8539 -1.8290
H -1.0128 -0.4399 1.2137
H -1.3509 1.5932 2.7535
H -0.2060 2.4747 1.7719
H -3.2514 3.4328 0.4933
H 1.4421 1.1448 0.3282
H -0.0046 0.9957 -0.6703
H 1.6956 -1.3513 0.2833
H -0.8321 -1.2626 -1.4242
H -0.3470 -2.6073 -0.3704
H 1.6368 -3.0380 -1.8351
H 0.6510 -2.3378 -3.1311
H 2.8503 -0.8441 -1.8575
H 1.3809 -0.0480 -2.4573

Vibrational wavenumbers, cm⁻¹: 31, 38, 52, 62, 81, 129, 154, 187, 282, 325, 343, 380, 420, 479, 528, 602, 630, 658, 665, 773, 794, 828, 891, 895, 913, 939, 958, 981, 997, 1027, 1099, 1116, 1132, 1148, 1177, 1198, 1218, 1239, 1260, 1265, 1271, 1279, 1290, 1304, 1327, 1344, 1374, 1412, 1431, 1467, 1477, 1485, 1492, 1519, 1588, 1816, 3027, 3049, 3051, 3055, 3057, 3069, 3076, 3085, 3104, 3114, 3118, 3133, 3770
Zero-point energy: 5.671 eV
Entropy at 298.15 K (vibrations below 60 cm^-1 counted as 60): 473.8 J/(mol K)
Rotational constants (GHz): 1.282, 0.549, 0.435